A relaxed molecule, calculated positions (bohr). Atoms in no particular order

atom x y z
H1 -5.221 -1.969 -5.179
C2 0.652 -1.155 1.263
C3 -3.448 -3.010 -5.123
H4 5.153 3.190 -1.067
C5 2.145 1.252 0.800
H6 -3.882 -5.021 -5.155
C7 -1.024 -0.409 3.540
H8 1.903 -2.722 1.743
H9 -0.044 -0.951 5.267
H10 3.779 0.672 -2.834
H11 -2.909 3.101 2.405
C12 1.113 3.217 1.992
C13 -1.225 2.486 3.430
C14 4.330 1.309 -0.952
H15 1.809 5.136 1.862
H16 -2.387 -2.560 -6.828
F17 6.206 -0.342 -0.110
H18 -2.846 -1.359 3.501
C19 -0.801 -1.842 -0.995
C20 -1.998 -2.357 -2.867
H21 -1.312 3.335 5.304

Bonds of each atom but hydrogen, with their lengths:
C2: C5 2.870, C7 2.924, H8 2.062, C19 2.772
C3: H1 2.057, H6 2.058, H16 2.058, C20 2.760
C5: C2 2.870, C12 2.519, C14 2.801
C7: C2 2.924, H9 2.058, C13 2.904, H18 2.055
C12: C5 2.519, C13 2.841, H15 2.045
C13: C7 2.904, H11 2.065, C12 2.841, H21 2.059
C14: H4 2.056, C5 2.801, H10 2.062, F17 2.637
F17: C14 2.637
C19: C2 2.772, C20 2.281
C20: C3 2.760, C19 2.281

Double bond: C5=C12
Triple bond: C19#C20

SMILES: CC#C[C@@H]1CCC=C1CF

Atoms in the order of the SMILES: C3, C20, C19, C2, C7, C13, C12, C5, C14, F17